Tautomers, calculated (isolated molecules, 298.15 K, ±3 kJ/mol):

tautomer A: tautomer B | ΔH (A to B) (kJ/mol) | ΔG (A to B) (kJ/mol)
COC(=O)COC(=O)NCN(C)C: COC(=O)COC(O)=NCN(C)C | 66 | 69
COC(=O)COC(=O)NCN(C)C: COC(O)=COC(O)=NCN(C)C | 180 | 181
COC(=O)COC(=O)NCN(C)C: COC(O)=COC(=O)NCN(C)C | 121 | 119
COC(=O)COC(=O)NCNC(C)=O: COC(O)=COC(=O)NCN=C(C)O | 184 | 184
COC(=O)COC(=O)NCNC(C)=O: C=C(O)NCNC(=O)OCC(=O)OC | 111 | 112
COC(=O)COC(=O)NCNC(C)=O: COC(=O)COC(O)=NCNC(C)=O | 80 | 82
COC(=O)COC(=O)NCNC(C)=O: COC(O)=COC(O)=NCNC(C)=O | 180 | 187